Bond strengths of NNC1CCCC1Oc1c[nH]c(S)n1, calculated (isolated molecules, 298.15 K, machine-learned potential, ±2 kJ/mol)

bond	radicals formed	bond dissociation enthalpy (kJ/mol)
C-H	NNC1CCCC1Oc1[c][nH]c(S)n1 + [H] (hydrogen atom)	490
C-O	NNC1CCCC1[O] + Sc1n[c]c[nH]1	435
C-H	NNC1CC[CH]C1Oc1c[nH]c(S)n1 + [H] (hydrogen atom)	412
C-H	NNC1CCC[C]1Oc1c[nH]c(S)n1 + [H] (hydrogen atom)	411
C-H	NNC1[CH]CCC1Oc1c[nH]c(S)n1 + [H] (hydrogen atom)	410
C-H	NNC1C[CH]CC1Oc1c[nH]c(S)n1 + [H] (hydrogen atom)	408
C-S	NNC1CCCC1Oc1c[nH][c]n1 + [SH] (sulfanyl radical)	388
C-H	NN[C]1CCCC1Oc1c[nH]c(S)n1 + [H] (hydrogen atom)	372
N-H	[NH]NC1CCCC1Oc1c[nH]c(S)n1 + [H] (hydrogen atom)	337
N-H	NNC1CCCC1OC1=C[N]C(S)=N1 + [H] (hydrogen atom)	324
N-H	N[N]C1CCCC1Oc1c[nH]c(S)n1 + [H] (hydrogen atom)	323
S-H	NNC1CCCC1Oc1c[nH]c([S])n1 + [H] (hydrogen atom)	295
C-N	[NH]N + Sc1nc(OC2[CH]CCC2)c[nH]1	281
N-N	[NH2] (amino radical) + [NH]C1CCCC1Oc1c[nH]c(S)n1	272
C-O	NNC1[CH]CCC1 + [O]c1c[nH]c(S)n1	258